Computed proton affinities (gas phase, 298.15 K, from a machine-learned potential, ±2 kJ/mol):

O=C(O)CCCCCBr

ion formed	atom	proton affinity (kJ/mol)
OC(=[OH+])CCCCCBr	O	843.1
O=C([OH2+])CCCCCBr	O	761.8

FC(F)(F)Oc1nc[nH]n1

ion formed	atom	proton affinity (kJ/mol)
FC(F)(F)Oc1n[nH]c[nH+]1	N	859.3
FC(F)(F)Oc1nc[nH][nH+]1	N	826.1
FC(F)(F)[OH+]c1nc[nH]n1	O	663.5

NC(C[N+](=O)[O-])CC(F)(F)F

ion formed	atom	proton affinity (kJ/mol)
[NH3+]C(C[N+](=O)[O-])CC(F)(F)F	N	877.7